**Proton affinities (computed, gas phase, 298.15 K, machine-learned potential, ±0.03 eV)**

O=C(NCOCCc1ccc(OC(F)(F)F)cc1)c1cccnc1

ion formed	atom	proton affinity (eV)
O=C(NCOCCc1ccc(OC(F)(F)F)cc1)c1ccc[nH+]c1	N	9.841
[OH+]=C(NCOCCc1ccc(OC(F)(F)F)cc1)c1cccnc1	O	9.308

NC(=O)C1CCN(C=O)C1

ion formed	atom	proton affinity (eV)
NC(=O)C1CCN(C=[OH+])C1	O	9.549
NC(=[OH+])C1CCN(C=O)C1	O	9.142